## Interaction energies, computed (isolated molecules, molecules kept rigid in the shapes that they have in contact, zero with the same shapes far apart, machine-learned potential, ±0.1 kcal/mol)

### CC(=O)O (acetic acid) and CC (ethane), H···C

| distance (Å) | interaction energy (kcal/mol) |
| --- | --- |
| 2.05 | -0.5 |
| 2.25 | -1.8 |
| 2.45 | -2.1 |
| 2.65 | -1.9 |
| 2.85 | -1.6 |
| 3.15 | -1.2 |
| 3.45 | -0.8 |
| 3.95 | -0.4 |
| 4.45 | -0.2 |
| 5.45 | -0.1 |
| 6.45 | 0.0 |
| 8.45 | 0.0 |

### CCCS and ClC(Cl)Cl (chloroform), S···H

| distance (Å) | interaction energy (kcal/mol) |
| --- | --- |
| 2.23 | -2.4 |
| 2.43 | -4.3 |
| 2.63 | -4.8 |
| 2.83 | -4.5 |
| 3.03 | -4.0 |
| 3.33 | -3.1 |
| 3.63 | -2.3 |
| 4.13 | -1.4 |
| 4.63 | -0.9 |
| 5.63 | -0.3 |
| 6.63 | -0.2 |
| 8.63 | 0.0 |

### CN(C)C1CC1 and CF (fluoromethane), N···C

| distance (Å) | interaction energy (kcal/mol) |
| --- | --- |
| 3.04 | -1.3 |
| 3.24 | -3.0 |
| 3.44 | -3.3 |
| 3.64 | -3.1 |
| 3.84 | -2.7 |
| 4.14 | -2.1 |
| 4.44 | -1.5 |
| 4.94 | -0.9 |
| 5.44 | -0.5 |
| 6.44 | -0.2 |
| 7.44 | -0.1 |
| 9.44 | 0.0 |